# Tautomers (computed, isolated molecules, 298.15 K, ±0.7 kcal/mol)

tautomer A,tautomer B,ΔH (A to B) (kcal/mol),ΔG (A to B) (kcal/mol)
COC(O)=CNS(=O)(=O)c1cccc(CN)c1,COC(=O)CNS(=O)(=O)c1cccc(CN)c1,-22.4,-22.4